## Effects of one substituent, calculated (isolated molecules, 298.15 K, machine-learned potential, ±0.02 eV)

### Bond dissociation enthalpy

{"substituent": "cyanomethyl", "molecule": "N#CCC(C=O)CB(O)O", "product": "N#CC[C](C=O)CB(O)O + [H]", "bond_dissociation_enthalpy_ev": 3.695}
{"substituent": "methylsulfonyl", "molecule": "CS(=O)(=O)C(C=O)CB(O)O", "product": "CS(=O)(=O)[C](C=O)CB(O)O + [H]", "bond_dissociation_enthalpy_ev": 3.879}
{"substituent": "isopropyl", "molecule": "CC(C)C(C=O)CB(O)O", "product": "CC(C)[C](C=O)CB(O)O + [H]", "bond_dissociation_enthalpy_ev": 3.578}
{"substituent": "carboxy", "molecule": "O=CC(CB(O)O)C(=O)O", "product": "O=C[C](CB(O)O)C(=O)O + [H]", "bond_dissociation_enthalpy_ev": 3.606}
{"substituent": "H", "molecule": "O=CCCB(O)O", "product": "O=C[CH]CB(O)O + [H]", "bond_dissociation_enthalpy_ev": 3.781}
{"substituent": "4-methylphenyl", "molecule": "Cc1ccc(C(C=O)CB(O)O)cc1", "product": "Cc1ccc([C](C=O)CB(O)O)cc1 + [H]", "bond_dissociation_enthalpy_ev": 3.336}

### Deprotonation enthalpy

{"substituent": "vinyl", "molecule": "C=CCC(C#N)OC(C)=O", "product": "C=CC[C-](C#N)OC(C)=O", "deprotonation_enthalpy_ev": 15.821}
{"substituent": "nitro", "molecule": "CC(=O)OC(C#N)C[N+](=O)[O-]", "product": "CC(=O)O[C-](C#N)C[N+](=O)[O-]", "deprotonation_enthalpy_ev": 14.989}
{"substituent": "4-aminophenyl", "molecule": "CC(=O)OC(C#N)Cc1ccc(N)cc1", "product": "CC(=O)O[C-](C#N)Cc1ccc(N)cc1", "deprotonation_enthalpy_ev": 15.882}
{"substituent": "tert-butyl", "molecule": "CC(=O)OC(C#N)CC(C)(C)C", "product": "CC(=O)O[C-](C#N)CC(C)(C)C", "deprotonation_enthalpy_ev": 15.718}
{"substituent": "silyl", "molecule": "CC(=O)OC(C#N)C[SiH3]", "product": "CC(=O)O[C-](C#N)C[SiH3]", "deprotonation_enthalpy_ev": 15.690}
{"substituent": "H", "molecule": "CC(=O)OC(C)C#N", "product": "CC(=O)O[C-](C)C#N", "deprotonation_enthalpy_ev": 15.912}

{"substituent": "aminomethyl", "molecule": "CC(C)(C)CC(=O)CN", "product": "CC(C)(C)[CH-]C(=O)CN", "deprotonation_enthalpy_ev": 15.593}
{"substituent": "dimethylamino", "molecule": "CN(C)C(=O)CC(C)(C)C", "product": "CN(C)C(=O)[CH-]C(C)(C)C", "deprotonation_enthalpy_ev": 16.114}
{"substituent": "fluoromethyl", "molecule": "CC(C)(C)CC(=O)CF", "product": "CC(C)(C)[CH-]C(=O)CF", "deprotonation_enthalpy_ev": 15.469}
{"substituent": "methylthio", "molecule": "CSC(=O)CC(C)(C)C", "product": "CSC(=O)[CH-]C(C)(C)C", "deprotonation_enthalpy_ev": 15.607}
{"substituent": "H", "molecule": "CC(C)(C)CC=O", "product": "CC(C)(C)[CH-]C=O", "deprotonation_enthalpy_ev": 15.691}
{"substituent": "vinyl", "molecule": "C=CC(=O)CC(C)(C)C", "product": "C=CC(=O)[CH-]C(C)(C)C", "deprotonation_enthalpy_ev": 15.527}
{"substituent": "methoxy", "molecule": "COC(=O)CC(C)(C)C", "product": "COC(=O)[CH-]C(C)(C)C", "deprotonation_enthalpy_ev": 16.041}
{"substituent": "hydroxy", "molecule": "CC(C)(C)CC(=O)O", "product": "CC(C)(C)[CH-]C(=O)O", "deprotonation_enthalpy_ev": 15.914}